**Reaction energies (computed, gas phase, 298.15 K, ±3 kJ/mol)**

reaction,type,heat of reaction (kJ/mol),ΔG (kJ/mol)
CC1CC(C(C)(C)C)CO1 + ClCl → CC1CC(Cl)(C(C)(C)C)CO1 + Cl,chlorination of a saturated carbon,-128.6,-125.8
CC1CC(C(C)(C)C)CO1 + ClCl → CC1(Cl)CC(C(C)(C)C)CO1 + Cl,chlorination of a saturated carbon,-154.6,-151.3
CC1CC(C(C)(C)C)CO1 + C → CC(C)C + CC1COC(C)C1,exchange of groups with methane,16.3,5.2
CC(C)(C)c1coc([N+](=O)[O-])n1 + O[N+](=O)[O-] → CC(C)(C)c1nc([N+](=O)[O-])oc1[N+](=O)[O-] + O,nitration of the aromatic ring with nitric acid,-71.0,-63.1
CC(C)(C)c1coc([N+](=O)[O-])n1 + C → CC(C)C + Cc1coc([N+](=O)[O-])n1,exchange of groups with methane,22.3,13.1
CC(C)(C)c1coc([N+](=O)[O-])n1 + ClCl → CC(C)(C)c1nc([N+](=O)[O-])oc1Cl + Cl,chlorination of the aromatic ring,-96.5,-93.4
CC(C)(C)c1coc([N+](=O)[O-])n1 + 3 [H][H] → CC(C)(C)c1coc(N)n1 + 2 O,reduction of the nitro group with hydrogen,-521.6,-507.8
Clc1ccc(C2CO2)cc1 + O[N+](=O)[O-] → O=[N+]([O-])c1cc(Cl)ccc1C1CO1 + O,nitration of the aromatic ring with nitric acid,-112.0,-104.7
Clc1ccc(C2CO2)cc1 + ClCl → Clc1ccc(C2(Cl)CO2)cc1 + Cl,chlorination of a saturated carbon,-125.2,-121.5
Clc1ccc(C2CO2)cc1 + O → OCC(O)c1ccc(Cl)cc1,opening of the epoxide with water,-91.4,-47.1
Clc1ccc(C2CO2)cc1 + ClCl → Clc1ccc(C2CO2)cc1Cl + Cl,chlorination of the aromatic ring,-113.5,-110.9
CCOC1CC1Cl → CCOC1C=C1 + Cl,loss of hydrogen chloride,143.4,97.0
CCOC1CC1Cl + [H][H] → CCOCCCCl,opening of the three-membered ring with hydrogen,-160.8,-127.6
CCOC1CC1Cl + O → CCOC1CC1O + Cl,exchange of chlorine for hydroxyl,20.8,23.0
CCOC1CC1Cl + ClCl → CC(Cl)OC1CC1Cl + Cl,chlorination of a saturated carbon,-140.1,-135.6
CCCC(O)CC(=O)O + C → CCCC(O)CC + O=CO,exchange of groups with methane,51.1,41.2
CCCC(O)CC(=O)O + C → CCCC + O=C(O)CCO,exchange of groups with methane,29.3,21.9
CCCC(O)CC(=O)O + ClCl → CCC(Cl)C(O)CC(=O)O + Cl,chlorination of a saturated carbon,-130.2,-126.3
CCCC(O)CC(=O)O → CCCC=CC(=O)O + O,loss of water,47.6,-1.4
CCC(=C=O)C(N)=O + ClCl → CC(Cl)C(=C=O)C(N)=O + Cl,chlorination of a saturated carbon,-128.4,-123.3
CCC(=C=O)C(N)=O + C → CC(N)=O + CCC=C=O,exchange of groups with methane,29.7,15.2
CCC(=C=O)C(N)=O + C → CC + CC(=C=O)C(N)=O,exchange of groups with methane,13.4,8.7
CCC(=C=O)C(N)=O + O → CCC(=C=O)C(=O)O + N,hydrolysis of the C(=O)-N bond,-4.0,-2.8
CC(=O)Nc1ccc2ccc(C=O)cc2n1 + OO → CC(=O)Nc1ccc2ccc(C(=O)O)cc2n1 + O,oxidation of the C(=O)-H group with hydrogen peroxide,-362.6,-356.6
CC(=O)Nc1ccc2ccc(C=O)cc2n1 + C#N → CC(=O)Nc1ccc2ccc(C(O)C#N)cc2n1,addition of hydrogen cyanide to the carbonyl group,-37.3,8.7
CC(=O)Nc1ccc2ccc(C=O)cc2n1 + C → CC + O=CNc1ccc2ccc(C=O)cc2n1,exchange of groups with methane,38.1,37.6
CC(=O)Nc1ccc2ccc(C=O)cc2n1 + ClCl → O=Cc1ccc2ccc(NC(=O)CCl)nc2c1 + Cl,chlorination of a saturated carbon,-108.7,-103.6
COC1CN(Cl)CCO1 + ClCl → ClCOC1CN(Cl)CCO1 + Cl,chlorination of a saturated carbon,-132.9,-129.7
COC1CN(Cl)CCO1 + ClCl → COC1OCCN(Cl)C1Cl + Cl,chlorination of a saturated carbon,-121.3,-118.3